**Geometry (computed, gas phase, Å, at the energy minimum)**

C[C@H](C1C[C@H]2CCCCC[C@@H]2C1)[C@@H]1CCCNC1, C17H31N:

Rotational constants (GHz): 1.086, 0.175, 0.159

49
C[C@H](C1C[C@H]2CCCCC[C@@H]2C1)[C@@H]1CCCNC1
H 0.864 0.323 -0.622
H -0.985 -0.965 -3.636
H 1.879 -1.788 -0.538
H 1.357 2.320 4.514
C -1.282 3.359 1.295
H 0.440 -0.048 -3.132
H 1.265 -5.246 -2.960
H 0.357 -2.686 -3.928
H 2.148 -3.980 -3.793
C 1.923 -3.639 -1.659
H -0.208 4.020 4.549
C -0.876 1.541 -0.451
H 1.570 0.714 2.502
C -0.206 0.168 -0.439
H -1.235 2.704 4.037
H -1.809 -0.949 -1.270
H -2.283 2.979 1.529
H -1.428 1.048 2.372
C 0.631 1.070 2.936
H -0.618 2.150 -1.317
H -1.402 4.049 0.455
N 0.152 -3.547 -3.440
H 0.397 -0.950 1.356
H -1.673 -2.915 -2.649
H -1.966 1.414 -0.444
H -1.336 -0.838 1.099
H 0.374 0.360 3.726
H 0.612 2.509 0.735
C -0.426 2.177 0.862
H -1.163 0.656 -2.994
H 1.745 -1.589 -2.272
H 1.573 3.013 2.930
C -0.458 1.010 1.868
H 1.554 -4.270 -0.847
C -0.398 -0.282 1.018
C -0.745 4.143 2.490
C -0.386 3.321 3.730
C 0.866 2.455 3.549
H -1.483 4.899 2.765
C -0.736 -0.825 -1.472
C -0.102 -2.217 -1.308
C -0.698 -3.252 -2.293
H 3.012 -3.691 -1.626
C 1.428 -2.216 -1.434
C -0.600 -0.270 -2.889
C 1.410 -4.165 -3.013
H -0.869 -4.199 -1.776
H -0.339 -2.558 -0.296
H 0.152 4.688 2.181

C[C@H]([C@H]1C[C@@H]2CCCCC[C@@H]2C1)[C@H]1CCCNC1, C17H31N:

Rotational constants (GHz): 0.957, 0.188, 0.174

49
C[C@H]([C@H]1C[C@@H]2CCCCC[C@@H]2C1)[C@H]1CCCNC1
H -2.376 0.788 3.562
H -0.415 -0.878 -5.111
N 0.141 -1.313 3.967
C 0.156 -0.756 -4.189
H -1.521 -1.048 5.168
H -3.094 0.540 -0.107
H -0.414 -0.862 -0.153
H 0.079 -1.551 1.906
H 3.056 -0.234 -3.562
C 0.292 0.733 -3.866
H -0.582 1.264 -4.251
H 0.405 0.864 2.345
C -0.524 -0.612 5.060
H 1.907 -1.271 -5.330
H 1.154 1.143 -4.401
C 2.531 -1.150 -3.281
H -3.316 0.617 1.633
C 1.093 0.663 -0.135
C -1.235 0.754 0.983
H 1.109 -1.628 -1.718
H 1.152 1.718 0.153
C -0.862 0.707 -1.560
C -2.667 0.236 0.847
H 0.018 -0.820 5.983
H -1.263 1.848 0.885
C 0.401 1.072 -2.377
C 1.487 -1.491 -4.346
H 2.478 1.093 -1.753
H 0.342 1.340 4.824
H -1.409 2.233 3.304
H -1.507 1.583 -1.462
H 1.110 -1.017 3.929
H -1.456 -0.061 -2.056
H 3.287 -1.937 -3.274
H 2.713 -1.253 -1.137
H -1.485 -1.487 2.703
H 0.515 2.159 -2.316
H -1.208 1.349 5.656
C -1.349 1.160 3.501
C -0.378 0.231 -0.172
H -0.437 -1.242 -3.411
C -0.656 0.891 4.833
C 1.581 0.492 -1.574
H 1.291 -2.565 -4.329
H -2.694 -0.854 0.885
C -0.490 -1.034 2.679
H 1.692 0.092 0.578
C -0.614 0.459 2.358
C 1.961 -0.960 -1.874